Calculated heats of reaction (isolated molecules, 298.15 K, from a machine-learned potential, ±3 kJ/mol)

reaction	ΔH (kJ/mol)
CP(C)C(O)(O)Cc1ccccc1 → CP(C)C(O)=Cc1ccccc1 + O	46
CP(C)C(O)(O)Cc1ccccc1 + ClCl → CP(C)C(O)(O)Cc1cccc(Cl)c1 + Cl	-123
CP(C)C(O)(O)Cc1ccccc1 + O[N+](=O)[O-] → CP(C)C(O)(O)Cc1ccccc1[N+](=O)[O-] + O	-114
CP(C)C(O)(O)Cc1ccccc1 + ClCl → CP(C)C(O)(O)C(Cl)c1ccccc1 + Cl	-113
CP(C)CC(O)(O)CC(=O)O + CN → CNC(=O)CC(O)(O)CP(C)C + O	-35
CP(C)CC(O)(O)CC(=O)O + ClCl → CP(C)CC(O)(O)C(Cl)C(=O)O + Cl	-97
CP(C)CC(O)(O)CC(=O)O + CO → COC(=O)CC(O)(O)CP(C)C + O	-22
CP(C)CC(O)(O)CC(=O)O + C → CCC(=O)O + CP(C)CC(O)O	38